## Reaction thermochemistry, calculated (isolated molecules, 298.15 K, ±2 kJ/mol)

reaction: type | ΔH (kJ/mol) | Gibbs energy of reaction (kJ/mol) | log10 K
CC(C)(C)C=CCN + Br (hydrogen bromide) ⇌ CC(C)(C)C(Br)CCN: addition of hydrogen bromide to the C=C bond | -71.6 | -24.6 | 4.3
CC(C)(C)C=CP(=O)(O)O + C (methane) ⇌ C=CP(=O)(O)O + CC(C)(C)C (neopentane): exchange of groups with methane | 24.2 | 21.4 | -3.8
CC(C)(C)C=C[N+](=O)[O-] + 3 [H][H] (hydrogen) ⇌ CC(C)(C)C=CN + 2 O (water): reduction of the nitro group with hydrogen | -447.4 | -433.5 | 75.9